Computed proton affinities of CCOC1(C(C)C)CCCC1C(=O)n1ccc(Cl)c1 (gas phase, 298.15 K, from a machine-learned potential, ±0.03 eV):

ion formed: atom | proton affinity (eV)
- CCOC1(C(C)C)CCCC1C(=[OH+])n1ccc(Cl)c1: O | 9.519
- CC[OH+]C1(C(C)C)CCCC1C(=O)n1ccc(Cl)c1: O | 9.400